# Bonds broken and formed, computed (gas phase, 298.15 K, bond dissociation enthalpies in kJ/mol, from a machine-learned potential, ±2 kJ/mol)

O=C(CS)c1cccc(CO)c1 + methane (C) -> Cc1cccc(CO)c1 + O=CCS: ΔH 40.8 kJ/mol
  broken: C-C in O=C(CS)c1cccc(CO)c1 409.2, C-H in methane (C) 438.0
  formed: C-C in Cc1cccc(CO)c1 431.2, C-H in O=CCS 375.2

CCc1ccc(CN)cn1 + methane (C) -> propane (CCC) + 3-aminomethylpyridine (NCc1cccnc1): ΔH 30.0 kJ/mol
  broken: C-C in CCc1ccc(CN)cn1 413.5, C-H in methane (C) 438.0
  formed: C-C in propane (CCC) 372.4, C-H in 3-aminomethylpyridine (NCc1cccnc1) 449.1